# Calculated electron affinities of radicals (isolated molecules, 298.15 K, ±0.02 eV)

| radical | anion | electron affinity (eV) |
| --- | --- | --- |
| [NH]NC1CC1NCCO | [NH-]NC1CC1NCCO | 0.405 |
| N[N]C1CC1NCCO | N[N-]C1CC1NCCO | 0.718 |
| NNC1CC1[N]CCO | NNC1CC1[N-]CCO | 1.480 |
| NNC1CC1NCC[O] | NNC1CC1NCC[O-] | 2.324 |